Calculated positions (Å), relaxed molecules. Atoms in the order of the SMILES, hydrogens last

atom x y z
C1 -4.462 0.771 1.869
C2 -3.252 0.222 1.169
C3 -2.374 -0.645 1.811
C4 -1.260 -1.159 1.150
C5 -0.998 -0.819 -0.172
C6 0.208 -1.363 -0.901
C7 1.157 -0.255 -1.271
N8 1.254 0.281 -2.426
O9 0.353 -0.290 -3.353
C10 2.053 0.261 -0.196
C11 3.094 1.358 -0.491
C12 4.064 0.624 0.462
C13 3.217 -0.654 0.272
C14 -1.874 0.059 -0.819
C15 -2.981 0.567 -0.159
H16 -4.496 0.444 2.907
H17 -4.462 1.861 1.858
H18 -5.378 0.438 1.382
H19 -2.561 -0.925 2.841
H20 -0.593 -1.834 1.671
H21 0.736 -2.060 -0.249
H22 -0.099 -1.897 -1.796
H23 0.572 0.189 -4.155
H24 1.439 0.533 0.667
H25 2.819 2.383 -0.259
H26 3.423 1.298 -1.526
H27 3.981 1.000 1.480
H28 5.113 0.579 0.182
H29 3.586 -1.254 -0.560
H30 3.050 -1.294 1.135
H31 -1.677 0.336 -1.847
H32 -3.649 1.242 -0.678

Bonds of each atom but hydrogen, with their lengths:
C1: C2 1.502, H16 1.089, H17 1.090, H18 1.090
C2: C1 1.502, C3 1.391, C15 1.399
C3: C2 1.391, C4 1.394, H19 1.084
C4: C3 1.394, C5 1.390, H20 1.083
C5: C4 1.390, C6 1.511, C14 1.399
C6: C5 1.511, C7 1.505, H21 1.091, H22 1.086
C7: C6 1.505, N8 1.277, C10 1.492
N8: C7 1.277, O9 1.413
O9: N8 1.413, H23 0.959
C10: C7 1.492, C11 1.541, C13 1.553, H24 1.094
C11: C10 1.541, C12 1.545, H25 1.086, H26 1.088
C12: C11 1.545, C13 1.545, H27 1.088, H28 1.087
C13: C10 1.553, C12 1.545, H29 1.090, H30 1.087
C14: C5 1.399, C15 1.385, H31 1.083
C15: C2 1.399, C14 1.385, H32 1.082

Double bond: C7=N8
Aromatic bonds: C2:C3, C2:C15, C3:C4, C4:C5, C5:C14, C14:C15

SMILES: Cc1ccc(C/C(=N\O)C2CCC2)cc1

atom x y z
C1 -0.849 3.811 -0.775
C2 -0.593 2.622 -0.212
C3 -0.404 1.429 -1.019
C4 -0.119 0.179 -0.598
C5 0.069 -0.942 -1.585
C6 -1.036 -1.993 -1.485
C7 0.043 -0.137 0.855
O8 -0.631 0.397 1.714
C9 1.116 -1.144 1.223
C10 1.283 -1.300 2.723
H11 -0.934 3.918 -1.848
H12 -0.983 4.698 -0.173
H13 -0.531 2.529 0.861
H14 -0.470 1.584 -2.093
H15 0.082 -0.521 -2.592
H16 1.040 -1.418 -1.435
H17 -0.869 -2.803 -2.193
H18 -1.084 -2.426 -0.486
H19 -2.006 -1.545 -1.696
H20 2.048 -0.825 0.747
H21 0.863 -2.099 0.759
H22 2.060 -2.029 2.944
H23 1.551 -0.353 3.185
H24 0.353 -1.632 3.180

Bonds of each atom but hydrogen, with their lengths:
C1: C2 1.340, H11 1.082, H12 1.080
C2: C1 1.340, C3 1.453, H13 1.079
C3: C2 1.453, C4 1.349, H14 1.087
C4: C3 1.349, C5 1.505, C7 1.496
C5: C4 1.505, C6 1.528, H15 1.092, H16 1.092
C6: C5 1.528, H17 1.089, H18 1.090, H19 1.089
C7: C4 1.496, O8 1.215, C9 1.517
O8: C7 1.215
C9: C7 1.517, C10 1.517, H20 1.094, H21 1.091
C10: C9 1.517, H22 1.088, H23 1.087, H24 1.088

Double bonds: C1=C2, C3=C4, C7=O8

SMILES: C=C/C=C(/CC)C(=O)CC

atom x y z
C1 -1.084 -1.317 -2.149
C2 0.115 -1.209 -2.200
C3 1.570 -1.075 -2.201
C4 2.132 -0.889 -0.784
C5 1.634 0.404 -0.197
O6 2.046 1.493 -0.503
O7 0.641 0.205 0.687
C8 0.070 1.409 1.242
C9 -1.124 1.020 2.081
C10 -2.260 0.396 1.284
O11 -2.017 -0.945 0.904
H12 -2.140 -1.419 -2.092
H13 2.015 -1.963 -2.647
H14 1.859 -0.221 -2.816
H15 3.217 -0.832 -0.837
H16 1.840 -1.725 -0.153
H17 0.837 1.914 1.827
H18 -0.215 2.065 0.419
H19 -0.821 0.337 2.876
H20 -1.491 1.933 2.555
H21 -3.162 0.370 1.893
H22 -2.472 1.017 0.405
H23 -1.194 -0.966 0.407

Bonds of each atom but hydrogen, with their lengths:
C1: C2 1.205, H12 1.062
C2: C1 1.205, C3 1.461
C3: C2 1.461, C4 1.536, H13 1.089, H14 1.091
C4: C3 1.536, C5 1.505, H15 1.088, H16 1.087
C5: C4 1.505, O6 1.204, O7 1.344
O6: C5 1.204
O7: C5 1.344, C8 1.443
C8: O7 1.443, C9 1.510, H17 1.089, H18 1.090
C9: C8 1.510, C10 1.522, H19 1.091, H20 1.092
C10: C9 1.522, O11 1.415, H21 1.089, H22 1.097
O11: C10 1.415, H23 0.962

Double bond: C5=O6
Triple bond: C1#C2

SMILES: C#CCCC(=O)OCCCO

atom x y z
C1 -3.404 1.878 -0.935
O2 -2.782 2.591 0.116
C3 -1.389 2.384 0.155
C4 -1.031 0.992 0.610
C5 -0.293 0.171 -0.091
C6 0.472 -0.615 -0.807
C7 1.962 -0.636 -0.663
S8 2.560 -2.184 -0.005
C9 1.894 -2.231 1.629
O10 3.987 -2.085 0.092
O11 1.959 -3.242 -0.764
H12 -3.306 0.799 -0.802
H13 -4.454 2.150 -0.920
H14 -2.971 2.155 -1.901
H15 -0.939 2.576 -0.825
H16 -1.003 3.112 0.866
H17 -1.422 0.675 1.571
H18 0.033 -1.307 -1.515
H19 2.329 0.158 -0.014
H20 2.470 -0.569 -1.627
H21 2.231 -3.173 2.055
H22 0.810 -2.202 1.575
H23 2.289 -1.395 2.200

Bonds of each atom but hydrogen, with their lengths:
C1: O2 1.414, H12 1.092, H13 1.085, H14 1.094
O2: C1 1.414, C3 1.409
C3: O2 1.409, C4 1.508, H15 1.095, H16 1.088
C4: C3 1.508, C5 1.308, H17 1.085
C5: C4 1.308, C6 1.310
C6: C5 1.310, C7 1.497, H18 1.083
C7: C6 1.497, S8 1.785, H19 1.089, H20 1.092
S8: C7 1.785, C9 1.765, O10 1.434, O11 1.434
C9: S8 1.765, H21 1.087, H22 1.086, H23 1.087
O10: S8 1.434
O11: S8 1.434

Double bonds: C4=C5, C5=C6, S8=O10, S8=O11

SMILES: COCC=C=CCS(C)(=O)=O

atom x y z
C1 -0.785 -0.195 3.385
C2 -0.852 -0.480 2.094
O3 -0.023 0.187 1.208
C4 -0.152 -0.108 -0.106
O5 -0.961 -0.887 -0.541
C6 0.850 0.650 -0.927
C7 0.590 0.491 -2.415
O8 0.746 -0.844 -2.843
H9 -1.426 -0.721 4.074
H10 -0.103 0.550 3.764
H11 -1.508 -1.207 1.642
H12 0.822 1.698 -0.627
H13 1.841 0.270 -0.673
H14 -0.409 0.863 -2.656
H15 1.314 1.082 -2.972
H16 0.055 -1.350 -2.406

Bonds of each atom but hydrogen, with their lengths:
C1: C2 1.324, H9 1.078, H10 1.079
C2: C1 1.324, O3 1.385, H11 1.079
O3: C2 1.385, C4 1.353
C4: O3 1.353, O5 1.204, C6 1.501
O5: C4 1.204
C6: C4 1.501, C7 1.519, H12 1.090, H13 1.091
C7: C6 1.519, O8 1.411, H14 1.093, H15 1.088
O8: C7 1.411, H16 0.962

Double bonds: C1=C2, C4=O5

SMILES: C=COC(=O)CCO

atom x y z
C1 2.801 -0.651 2.563
C2 2.042 0.600 2.237
O3 2.459 1.724 2.435
O4 0.850 0.329 1.713
C5 0.000 1.494 1.330
N6 0.574 2.233 0.260
O7 -0.213 2.268 2.449
C8 -1.327 0.868 0.933
C9 -1.260 0.034 -0.314
C10 -1.544 0.588 -1.562
C11 -1.455 -0.167 -2.726
C12 -1.085 -1.511 -2.669
N13 -0.935 -2.260 -3.839
C14 -0.806 -2.076 -1.423
C15 -0.894 -1.311 -0.268
H16 3.811 -0.393 2.864
H17 2.296 -1.171 3.375
H18 2.815 -1.312 1.700
H19 0.672 1.652 -0.561
H20 1.479 2.602 0.523
H21 0.643 2.632 2.705
H22 -1.663 0.277 1.784
H23 -2.020 1.698 0.804
H24 -1.837 1.627 -1.626
H25 -1.675 0.287 -3.683
H26 -1.485 -1.927 -4.614
H27 -1.052 -3.251 -3.711
H28 -0.517 -3.117 -1.362
H29 -0.670 -1.767 0.687

Bonds of each atom but hydrogen, with their lengths:
C1: C2 1.499, H16 1.085, H17 1.088, H18 1.087
C2: C1 1.499, O3 1.215, O4 1.330
O3: C2 1.215
O4: C2 1.330, C5 1.492
C5: O4 1.492, N6 1.421, O7 1.377, C8 1.520
N6: C5 1.421, H19 1.011, H20 1.012
O7: C5 1.377, H21 0.965
C8: C5 1.520, C9 1.502, H22 1.089, H23 1.089
C9: C8 1.502, C10 1.395, C15 1.395
C10: C9 1.395, C11 1.390, H24 1.081
C11: C10 1.390, C12 1.395, H25 1.082
C12: C11 1.395, N13 1.397, C14 1.396
N13: C12 1.397, H26 1.007, H27 1.006
C14: C12 1.396, C15 1.388, H28 1.082
C15: C9 1.395, C14 1.388, H29 1.082

Double bond: C2=O3
Aromatic bonds: C9:C10, C9:C15, C10:C11, C11:C12, C12:C14, C14:C15

SMILES: CC(=O)O[C@](N)(O)Cc1ccc(N)cc1